## Conformers of CN(c1nnon1)[C@]1(B(O)O)C[C@@](Cl)(OC(F)(F)F)NCN1 (calculated, isolated molecules, atoms numbered as in the SMILES, hydrogens last, ±0.004 eV)

conformer: shape | energy above the lowest (eV)
- 1: C1-N2-C3-N4 -25°; C1-N2-C8-B9 159°; N2-C8-B9-O10 -68°; C8-B9-O10-H26 -180°; C8-B9-O11-H27 -21°; N2 on C8 equatorial; B9 on C8 axial; Cl14 on C13 equatorial; O15 on C13 axial | 0.000
- 2: C1-N2-C3-N4 -31°; C1-N2-C8-B9 -60°; N2-C8-B9-O10 -81°; C8-B9-O10-H26 177°; C8-B9-O11-H27 3°; N2 on C8 equatorial; B9 on C8 axial; Cl14 on C13 equatorial; O15 on C13 axial; hydrogen bond O11-H···N22 2.28 Å | 0.011
- 3: C1-N2-C3-N4 162°; C1-N2-C8-B9 -76°; N2-C8-B9-O10 -83°; C8-B9-O10-H26 -6°; C8-B9-O11-H27 4°; N2 on C8 equatorial; B9 on C8 axial; Cl14 on C13 equatorial; O15 on C13 axial; hydrogen bond O11-H···N22 2.24 Å | 0.035
- 4: C1-N2-C3-N4 -148°; C1-N2-C8-B9 82°; N2-C8-B9-O10 -96°; C8-B9-O10-H26 -22°; C8-B9-O11-H27 -3°; N2 on C8 equatorial; B9 on C8 axial; Cl14 on C13 equatorial; O15 on C13 axial; hydrogen bond O10-H···O15 2.25 Å; hydrogen bond O11-H···N4 2.02 Å | 0.147
- 5: C1-N2-C3-N4 177°; C1-N2-C8-B9 -131°; N2-C8-B9-O10 -146°; C8-B9-O10-H26 -175°; C8-B9-O11-H27 176° | 0.197